# Effects of one substituent, calculated (gas phase, 298.15 K, ±0.5 kcal/mol)

## Hydrogenation of the C=O bond with [H][H]

substituent,molecule,product,reaction enthalpy (kcal/mol)
2-furyl,CCC(CC=O)c1ccco1,CCC(CCO)c1ccco1,-17.1
H,CCCCC=O,CCCCCO,-16.0
trifluoromethyl,CCC(CC=O)C(F)(F)F,CCC(CCO)C(F)(F)F,-16.0
silyl,CCC([SiH3])CC=O,CCC([SiH3])CCO,-15.6
carbamoyl,CCC(CC=O)C(N)=O,CCC(CCO)C(N)=O,-15.2

## Proton affinity

substituent,molecule,product,proton affinity (kcal/mol)
cyano,C#CCNCC#N,C#CC[NH2+]CC#N,204.9
bromo,C#CCNCBr,C#CC[NH2+]CBr,207.0
mercapto,C#CCNCS,C#CC[NH2+]CS,215.9
methylthio,C#CCNCSC,C#CC[NH2+]CSC,218.7
acetyl,C#CCNCC(C)=O,C#CC[NH2+]CC(C)=O,222.0